## Loss of hydrogen from the alcohol by substituent, calculated (gas phase, 298.15 K, ±0.6 kcal/mol)

| substituent | molecule | product | reaction enthalpy (kcal/mol) |
| --- | --- | --- | --- |
| vinyl | C=CCC(O)COC(C)=O | C=CCC(=O)COC(C)=O + [H][H] | 17.3 |
| nitro | CC(=O)OCC(O)C[N+](=O)[O-] | CC(=O)OCC(=O)C[N+](=O)[O-] + [H][H] | 19.8 |
| carboxy | CC(=O)OCC(O)CC(=O)O | CC(=O)OCC(=O)CC(=O)O + [H][H] | 18.5 |
| methoxy | COCC(O)COC(C)=O | COCC(=O)COC(C)=O + [H][H] | 18.3 |
| methoxycarbonyl | COC(=O)CC(O)COC(C)=O | COC(=O)CC(=O)COC(C)=O + [H][H] | 18.4 |
| benzyl | CC(=O)OCC(O)CCc1ccccc1 | CC(=O)OCC(=O)CCc1ccccc1 + [H][H] | 16.3 |
| phenyl | CC(=O)OCC(O)Cc1ccccc1 | CC(=O)OCC(=O)Cc1ccccc1 + [H][H] | 17.5 |
| isopropyl | CC(=O)OCC(O)CC(C)C | CC(=O)OCC(=O)CC(C)C + [H][H] | 15.7 |
| amino | CC(=O)OCC(O)CN | CC(=O)OCC(=O)CN + [H][H] | 16.9 |
| chloro | CC(=O)OCC(O)CCl | CC(=O)OCC(=O)CCl + [H][H] | 19.7 |
| formyl | CC(=O)OCC(O)CC=O | CC(=O)OCC(=O)CC=O + [H][H] | 18.5 |
| cyclopropyl | CC(=O)OCC(O)CC1CC1 | CC(=O)OCC(=O)CC1CC1 + [H][H] | 16.7 |
| H | CC(=O)OCC(C)O | CC(=O)COC(C)=O + [H][H] | 16.3 |
| trifluoromethyl | CC(=O)OCC(O)CC(F)(F)F | CC(=O)OCC(=O)CC(F)(F)F + [H][H] | 18.8 |
| methyl | CCC(O)COC(C)=O | CCC(=O)COC(C)=O + [H][H] | 15.9 |
| acetamido | CC(=O)NCC(O)COC(C)=O | CC(=O)NCC(=O)COC(C)=O + [H][H] | 18.2 |
| ethyl | CCCC(O)COC(C)=O | CCCC(=O)COC(C)=O + [H][H] | 15.9 |
| dimethylamino | CC(=O)OCC(O)CN(C)C | CC(=O)OCC(=O)CN(C)C + [H][H] | 16.8 |
| methylthio | CSCC(O)COC(C)=O | CSCC(=O)COC(C)=O + [H][H] | 16.5 |
| cyano | CC(=O)OCC(O)CC#N | CC(=O)OCC(=O)CC#N + [H][H] | 19.8 |
| ethynyl | C#CCC(O)COC(C)=O | C#CCC(=O)COC(C)=O + [H][H] | 18.3 |
| acetoxy | CC(=O)OCC(O)COC(C)=O | CC(=O)OCC(=O)COC(C)=O + [H][H] | 18.0 |
| mercapto | CC(=O)OCC(O)CS | CC(=O)OCC(=O)CS + [H][H] | 19.2 |
| carbamoyl | CC(=O)OCC(O)CC(N)=O | CC(=O)OCC(=O)CC(N)=O + [H][H] | 18.9 |
| tert-butyl | CC(=O)OCC(O)CC(C)(C)C | CC(=O)OCC(=O)CC(C)(C)C + [H][H] | 14.4 |
| methylsulfonyl | CC(=O)OCC(O)CS(C)(=O)=O | CC(=O)OCC(=O)CS(C)(=O)=O + [H][H] | 17.8 |
| fluoro | CC(=O)OCC(O)CF | CC(=O)OCC(=O)CF + [H][H] | 19.3 |
| bromo | CC(=O)OCC(O)CBr | CC(=O)OCC(=O)CBr + [H][H] | 19.4 |
| aminomethyl | CC(=O)OCC(O)CCN | CC(=O)OCC(=O)CCN + [H][H] | 15.3 |
| acetyl | CC(=O)CC(O)COC(C)=O | CC(=O)CC(=O)COC(C)=O + [H][H] | 18.4 |